Relaxed molecules: calculated positions (bohr); atoms in the order of the SMILES, hydrogens last

N#Cc1ccc([C@H](CN)C(=O)O)cc1

Angles: N1–C2–C3 180°, C2–C3–C4 120°, C2–C3–C14 120°, C4–C3–C14 120°, C3–C4–C5 120°, C4–C5–C6 121°, C5–C6–C7 120°, C5–C6–C13 119°, C7–C6–C13 120°, C6–C7–C8 112°, C6–C7–C10 109°, C8–C7–C10 110°, C7–C8–N9 110°, C7–C10–O11 125°, C7–C10–O12 112°, O11–C10–O12 123°, C6–C13–C14 121°, C3–C14–C13 120°

24
N#Cc1ccc([C@H](CN)C(=O)O)cc1
N 4.528 3.722 -8.817
C 3.482 2.955 -7.052
C 2.193 2.007 -4.865
C 3.541 0.731 -2.993
C 2.287 -0.183 -0.882
C -0.316 0.164 -0.611
C -1.662 -0.759 1.733
C -0.893 0.761 4.062
N -2.276 -0.131 6.269
C -1.082 -3.528 2.126
O 0.472 -4.350 3.574
O -2.477 -5.013 0.613
C -1.644 1.436 -2.495
C -0.408 2.360 -4.616
H 5.554 0.458 -3.204
H 3.332 -1.186 0.561
H -3.696 -0.588 1.461
H 1.161 0.668 4.268
H -1.397 2.728 3.713
H -2.191 1.159 7.673
H -1.466 -1.731 6.931
H -1.943 -6.729 0.926
H -3.661 1.701 -2.305
H -1.441 3.345 -6.077

CC(=O)OC1C=C1

Angles: C1–C2–O3 125°, C1–C2–O4 111°, O3–C2–O4 124°, C2–O4–C5 115°, O4–C5–C6 119°, O4–C5–C7 116°, C6–C5–C7 53°, C5–C6–C7 64°, C5–C7–C6 64°

13
CC(=O)OC1C=C1
C 0.404 -4.465 0.020
C 0.105 -1.848 1.065
O -0.676 -1.342 3.141
O 0.810 -0.095 -0.641
C 0.603 2.466 0.224
C -1.764 3.856 -0.238
C 0.127 4.387 -1.721
H 2.290 -4.703 -0.760
H -0.941 -4.742 -1.511
H 0.059 -5.835 1.502
H 1.773 2.771 1.872
H -3.691 4.126 0.328
H 0.898 5.427 -3.282

C#CC[C@H](O)[C@H](O)C[Si](C)(C)C

Angles: C1–C2–C3 176°, C2–C3–C4 111°, C3–C4–O5 111°, C3–C4–C6 113°, O5–C4–C6 105°, C4–C6–O7 110°, C4–C6–C8 114°, O7–C6–C8 108°, C6–C8–Si9 114°, C8–Si9–C10 107°, C8–Si9–C11 109°, C8–Si9–C12 111°, C10–Si9–C11 110°, C10–Si9–C12 109°, C11–Si9–C12 110°

30
C#CC[C@H](O)[C@H](O)C[Si](C)(C)C
C -1.526 -7.010 7.168
C -0.744 -5.376 5.785
C 0.067 -3.454 3.977
C -1.962 -3.040 1.960
O -2.663 -5.370 0.822
C -1.065 -1.390 -0.225
O 0.961 -2.598 -1.507
C -0.200 1.227 0.552
Si 0.899 3.265 -2.165
C 0.727 6.634 -1.101
C -1.250 2.775 -4.922
C 4.218 2.482 -3.047
H -2.169 -8.430 8.432
H 1.815 -4.043 3.060
H 0.431 -1.688 4.971
H -3.616 -2.150 2.828
H -2.951 -6.582 2.147
H -2.683 -1.222 -1.508
H 0.411 -4.305 -1.820
H 1.341 1.086 1.923
H -1.765 2.192 1.500
H 1.902 6.949 0.563
H -1.205 7.172 -0.622
H 1.386 7.909 -2.582
H -1.147 0.829 -5.590
H -3.214 3.183 -4.438
H -0.723 4.009 -6.488
H 5.490 2.740 -1.445
H 4.882 3.694 -4.578
H 4.352 0.520 -3.654

CC(=O)OCC(=O)C(C)=O

Angles: C1–C2–O3 126°, C1–C2–O4 111°, O3–C2–O4 123°, C2–O4–C5 114°, O4–C5–C6 111°, C5–C6–O7 124°, C5–C6–C8 115°, O7–C6–C8 121°, C6–C8–C9 117°, C6–C8–O10 118°, C9–C8–O10 125°

18
CC(=O)OCC(=O)C(C)=O
C -3.797 -1.844 4.910
C -2.330 -0.109 3.229
O -3.174 1.615 2.016
O 0.153 -0.734 3.215
C 1.629 0.679 1.492
C 1.114 -0.143 -1.200
O -0.318 -1.822 -1.756
C 2.601 1.285 -3.231
C 2.003 0.661 -5.921
O 4.176 2.806 -2.562
H -3.982 -3.662 3.961
H -5.655 -1.054 5.252
H -2.794 -2.151 6.675
H 3.598 0.320 1.955
H 1.271 2.698 1.662
H 3.175 1.796 -7.164
H 2.321 -1.345 -6.251
H 0.007 1.008 -6.283

C#CC/C=C\N[C@H](C=C)C(=O)OC

Angles: C1–C2–C3 178°, C2–C3–C4 113°, C3–C4–C5 124°, C4–C5–N6 126°, C5–N6–C7 119°, N6–C7–C8 116°, N6–C7–C10 108°, C8–C7–C10 108°, C7–C8–C9 124°, C7–C10–O11 125°, C7–C10–O12 111°, O11–C10–O12 124°, C10–O12–C13 114°

26
C#CC/C=C\N[C@H](C=C)C(=O)OC
C -1.504 -5.311 -3.148
C -1.285 -5.740 -0.920
C -0.983 -6.156 1.804
C -2.120 -4.085 3.398
C -1.498 -1.641 3.167
N 0.272 -0.663 1.518
C 0.236 2.004 0.997
C -2.063 2.977 -0.408
C -3.818 1.489 -1.420
C 2.547 2.644 -0.575
O 3.706 1.153 -1.838
O 3.066 5.117 -0.450
C 5.120 5.909 -2.030
H -1.697 -4.959 -5.113
H 1.038 -6.343 2.201
H -1.844 -7.961 2.290
H -3.472 -4.601 4.832
H -2.365 -0.255 4.399
H 0.740 -1.735 0.010
H 0.399 3.041 2.776
H -2.193 5.014 -0.577
H -5.408 2.291 -2.419
H -3.712 -0.547 -1.270
H 4.724 5.445 -3.992
H 6.857 4.980 -1.453
H 5.260 7.935 -1.774

N#Cc1ccc(/C=N\C(=O)CCl)cc1

Angles: N1–C2–C3 180°, C2–C3–C4 120°, C2–C3–C14 120°, C4–C3–C14 120°, C3–C4–C5 119°, C4–C5–C6 121°, C5–C6–C7 117°, C5–C6–C13 120°, C7–C6–C13 123°, C6–C7–N8 129°, C7–N8–C9 128°, N8–C9–O10 124°, N8–C9–C11 114°, O10–C9–C11 121°, C9–C11–Cl12 112°, C6–C13–C14 120°, C3–C14–C13 120°

21
N#Cc1ccc(/C=N\C(=O)CCl)cc1
N 7.164 -6.644 0.541
C 5.358 -5.430 0.305
C 3.117 -3.931 0.014
C 0.816 -4.822 0.937
C -1.339 -3.369 0.624
C -1.217 -1.013 -0.559
C -3.591 0.430 -0.747
N -3.914 2.799 -0.959
C -2.087 4.669 -1.056
O -1.124 5.415 -2.991
C -1.654 6.038 1.426
Cl -1.022 3.921 3.958
C 1.093 -0.144 -1.502
C 3.250 -1.601 -1.219
H 0.729 -6.633 1.875
H -3.135 -4.054 1.322
H -5.303 -0.703 -0.639
H -3.334 7.112 1.920
H -0.043 7.282 1.205
H 1.200 1.630 -2.497
H 5.038 -0.952 -1.960

O=[N+]([O-])[C@H]1CCC=C[C@@H]1CCl

Angles: O1–N2–O3 125°, O1–N2–C4 117°, O3–N2–C4 118°, N2–C4–C5 109°, N2–C4–C9 109°, C5–C4–C9 111°, C4–C5–C6 109°, C5–C6–C7 112°, C6–C7–C8 123°, C7–C8–C9 124°, C4–C9–C8 110°, C4–C9–C10 113°, C8–C9–C10 112°, C9–C10–Cl11 112°

21
O=[N+]([O-])[C@H]1CCC=C[C@@H]1CCl
O -4.853 0.051 2.269
N -2.860 1.013 2.937
O -2.618 2.454 4.722
C -0.526 0.339 1.469
C 0.106 -2.425 1.928
C 2.618 -3.039 0.663
C 2.745 -2.001 -1.971
C 1.137 -0.277 -2.856
C -0.969 0.861 -1.323
C -1.309 3.661 -1.881
Cl 1.473 5.446 -1.193
H 0.937 1.571 2.221
H 0.192 -2.801 3.952
H -1.399 -3.581 1.127
H 4.185 -2.276 1.775
H 2.888 -5.082 0.620
H 4.235 -2.693 -3.191
H 1.324 0.395 -4.782
H -2.759 -0.036 -1.846
H -2.828 4.474 -0.762
H -1.715 3.949 -3.872

NC[C@H]1CN1c1ccc([N+](=O)[O-])cc1

Angles: N1–C2–C3 108°, C2–C3–C4 123°, C2–C3–N5 115°, C4–C3–N5 59°, C3–C4–N5 59°, C3–N5–C4 61°, C3–N5–C6 119°, C4–N5–C6 119°, N5–C6–C7 120°, N5–C6–C14 120°, C7–C6–C14 120°, C6–C7–C8 120°, C7–C8–C9 119°, C8–C9–N10 119°, C8–C9–C13 122°, N10–C9–C13 119°, C9–N10–O11 118°, C9–N10–O12 118°, O11–N10–O12 125°, C9–C13–C14 119°, C6–C14–C13 120°

25
NC[C@H]1CN1c1ccc([N+](=O)[O-])cc1
N -6.386 0.838 -1.262
C -5.445 -1.133 -2.947
C -2.926 -2.002 -1.991
C -0.811 -2.685 -3.707
N -0.843 -0.249 -2.411
C 0.877 0.195 -0.446
C -0.004 0.953 1.926
C 1.691 1.544 3.833
C 4.260 1.367 3.343
N 6.054 1.994 5.348
O 5.198 2.652 7.392
O 8.309 1.827 4.865
C 5.178 0.616 1.005
C 3.473 0.027 -0.892
H -8.184 1.304 -1.709
H -5.330 2.415 -1.494
H -5.232 -0.521 -4.914
H -6.767 -2.712 -2.918
H -2.947 -2.917 -0.158
H 0.535 -4.073 -3.036
H -1.073 -2.597 -5.730
H -2.018 1.076 2.252
H 1.056 2.130 5.679
H 7.191 0.502 0.706
H 4.140 -0.552 -2.733